**Proton affinities of O=S1(=O)CCC=C1[SiH3], calculated (gas phase, 298.15 K, from a machine-learned potential, ±0.02 eV)**

ion formed,atom,proton affinity (eV)
O=S1(=[OH+])CCC=C1[SiH3],O,8.567